## Bonds broken and formed, computed (isolated molecules, 298.15 K, bond dissociation enthalpies in kJ/mol, from a machine-learned potential, ±1.8 kJ/mol)

C=NC(=O)CC + O (water) -> C=NC(=O)O + CC (ethane); broken C-C in C=NC(=O)CC 290, O-H in O (water) 496; formed C-O in C=NC(=O)O 379, C-H in CC (ethane) 423; ΔH 786 - 802 = -16 kJ/mol